Conformers (computed, isolated molecules, atoms numbered as in the SMILES, hydrogens last, ±0.1 kcal/mol)

COP(=O)(OC)O/C=C/CC1CC1

| conformer | shape | relative energy (kcal/mol) |
| --- | --- | --- |
| 1 | C1-O2-P3-O4 46°; O2-P3-O5-C6 173°; O2-P3-O7-C8 -96°; P3-O7-C8-C9 165°; C8-C9-C10-C11 -118° | 0.00 |
| 2 | C1-O2-P3-O4 46°; O2-P3-O5-C6 -79°; O2-P3-O7-C8 155°; P3-O7-C8-C9 167°; C8-C9-C10-C11 -116° | 0.25 |
| 3 | C1-O2-P3-O4 55°; O2-P3-O5-C6 54°; O2-P3-O7-C8 156°; P3-O7-C8-C9 170°; C8-C9-C10-C11 -118° | 0.37 |
| 4 | C1-O2-P3-O4 47°; O2-P3-O5-C6 -172°; O2-P3-O7-C8 -52°; P3-O7-C8-C9 169°; C8-C9-C10-C11 120° | 1.27 |
| 5 | C1-O2-P3-O4 47°; O2-P3-O5-C6 54°; O2-P3-O7-C8 180°; P3-O7-C8-C9 -5°; C8-C9-C10-C11 121° | 1.45 |

COP(=O)(OC)O/C=C\CC1CC1

| conformer | shape | relative energy (kcal/mol) |
| --- | --- | --- |
| 1 | C1-O2-P3-O4 -48°; O2-P3-O5-C6 -173°; O2-P3-O7-C8 97°; P3-O7-C8-C9 -162°; C8-C9-C10-C11 -103° | 0.00 |
| 2 | C1-O2-P3-O4 -44°; O2-P3-O5-C6 82°; O2-P3-O7-C8 -157°; P3-O7-C8-C9 -166°; C8-C9-C10-C11 -121° | 0.08 |
| 3 | C1-O2-P3-O4 -41°; O2-P3-O5-C6 178°; O2-P3-O7-C8 -105°; P3-O7-C8-C9 154°; C8-C9-C10-C11 -98° | 0.16 |
| 4 | C1-O2-P3-O4 -42°; O2-P3-O5-C6 76°; O2-P3-O7-C8 50°; P3-O7-C8-C9 -168°; C8-C9-C10-C11 -110° | 0.85 |
| 5 | C1-O2-P3-O4 42°; O2-P3-O5-C6 -76°; O2-P3-O7-C8 -52°; P3-O7-C8-C9 172°; C8-C9-C10-C11 -128° | 0.94 |

C=CN1CCN(C=C)CC1

| conformer | shape | relative energy (kcal/mol) |
| --- | --- | --- |
| 1 | C1-C2-N3-C4 -143°; C5-N6-C7-C8 -143° | 0.00 |
| 2 | C1-C2-N3-C4 9°; C5-N6-C7-C8 -142° | 0.01 |
| 3 | C1-C2-N3-C4 8°; C5-N6-C7-C8 149° | 1.49 |
| 4 | C1-C2-N3-C4 -157°; C5-N6-C7-C8 -8° | 4.98 |
| 5 | C1-C2-N3-C4 11°; C5-N6-C7-C8 11° | 5.36 |

CC[C@H](CN)c1ccc(F)cc1

| conformer | shape | relative energy (kcal/mol) |
| --- | --- | --- |
| 1 | C1-C2-C3-C4 -176°; C2-C3-C4-N5 173°; C3-C4-N5-H21 -179°; C2-C3-C6-C7 59° | 0.00 |
| 2 | C1-C2-C3-C4 -66°; C2-C3-C4-N5 175°; C3-C4-N5-H21 -177°; C2-C3-C6-C7 -121° | 0.88 |
| 3 | C1-C2-C3-C4 -173°; C2-C3-C4-N5 -65°; C3-C4-N5-H21 -73°; C2-C3-C6-C7 -140° | 0.90 |
| 4 | C1-C2-C3-C4 -177°; C2-C3-C4-N5 63°; C3-C4-N5-H21 -76°; C2-C3-C6-C7 -122° | 1.11 |
| 5 | C1-C2-C3-C4 -63°; C2-C3-C4-N5 -62°; C3-C4-N5-H21 62°; C2-C3-C6-C7 36° | 1.69 |

Cc1cccc(OCCc2ccccc2)c1

| conformer | shape | relative energy (kcal/mol) |
| --- | --- | --- |
| 1 | C5-C6-O7-C8 0°; C6-O7-C8-C9 -180°; O7-C8-C9-C10 180°; C8-C9-C10-C11 -90° | 0.00 |
| 2 | C5-C6-O7-C8 -178°; C6-O7-C8-C9 -180°; O7-C8-C9-C10 180°; C8-C9-C10-C11 92° | 0.00 |
| 3 | C5-C6-O7-C8 -3°; C6-O7-C8-C9 -178°; O7-C8-C9-C10 66°; C8-C9-C10-C11 -86° | 0.29 |
| 4 | C5-C6-O7-C8 -3°; C6-O7-C8-C9 -176°; O7-C8-C9-C10 67°; C8-C9-C10-C11 -83° | 0.32 |
| 5 | C5-C6-O7-C8 -176°; C6-O7-C8-C9 176°; O7-C8-C9-C10 -67°; C8-C9-C10-C11 -95° | 0.36 |

NC(=O)c1cc2ccc(F)cc2o1

| conformer | shape | relative energy (kcal/mol) |
| --- | --- | --- |
| 1 | H14-N1-C2-O3 -180°; N1-C2-C4-C5 179° | 0.00 |
| 2 | H14-N1-C2-O3 -2°; N1-C2-C4-C5 -1° | 3.96 |